# Computed conformers (gas phase, atoms numbered as in the SMILES, hydrogens last, ±0.004 eV)

## CCC/C=C\NC(C)=O

{"conformer": "1", "shape": "C1-C2-C3-C4 68°; C2-C3-C4-C5 -100°; C4-C5-N6-C7 -178°; C5-N6-C7-C8 179°", "energy_above_the_lowest_ev": 0.000}
{"conformer": "2", "shape": "C1-C2-C3-C4 -178°; C2-C3-C4-C5 -111°; C4-C5-N6-C7 -179°; C5-N6-C7-C8 -178°", "energy_above_the_lowest_ev": 0.017}
{"conformer": "3", "shape": "C1-C2-C3-C4 68°; C2-C3-C4-C5 -102°; C4-C5-N6-C7 -176°; C5-N6-C7-C8 0°", "energy_above_the_lowest_ev": 0.054}
{"conformer": "4", "shape": "C1-C2-C3-C4 -178°; C2-C3-C4-C5 -110°; C4-C5-N6-C7 -179°; C5-N6-C7-C8 -1°", "energy_above_the_lowest_ev": 0.067}
{"conformer": "5", "shape": "C1-C2-C3-C4 -63°; C2-C3-C4-C5 -86°; C4-C5-N6-C7 -176°; C5-N6-C7-C8 1°", "energy_above_the_lowest_ev": 0.077}

## N#C[C@]1(CCO)CCc2ccccc2C1

{"conformer": "1", "shape": "C2-C3-C4-C5 -45°; C3-C4-C5-O6 85°; C4-C5-O6-H20 -71°", "energy_above_the_lowest_ev": 0.000}
{"conformer": "2", "shape": "C2-C3-C4-C5 57°; C3-C4-C5-O6 73°; C4-C5-O6-H20 -179°", "energy_above_the_lowest_ev": 0.009}
{"conformer": "3", "shape": "C2-C3-C4-C5 -46°; C3-C4-C5-O6 -68°; C4-C5-O6-H20 177°", "energy_above_the_lowest_ev": 0.014}
{"conformer": "4", "shape": "C2-C3-C4-C5 60°; C3-C4-C5-O6 -179°; C4-C5-O6-H20 177°", "energy_above_the_lowest_ev": 0.028}
{"conformer": "5", "shape": "C2-C3-C4-C5 43°; C3-C4-C5-O6 66°; C4-C5-O6-H20 -174°", "energy_above_the_lowest_ev": 0.032}

## CC(C)(C)[C@H](N)CS(C)(=O)=O

{"conformer": "1", "shape": "C1-C2-C5-N6 -54°; C2-C5-N6-H22 -176°; C2-C5-C7-S8 -157°; C5-C7-S8-C9 -176°; hydrogen bond N6-H···O10 2.20 Å", "energy_above_the_lowest_ev": 0.000}
{"conformer": "2", "shape": "C1-C2-C5-N6 -53°; C2-C5-N6-H22 68°; C2-C5-C7-S8 -159°; C5-C7-S8-C9 71°; hydrogen bond N6-H···O11 2.17 Å", "energy_above_the_lowest_ev": 0.010}
{"conformer": "3", "shape": "C1-C2-C5-N6 -170°; C2-C5-N6-H22 65°; C2-C5-C7-S8 -154°; C5-C7-S8-C9 -75°", "energy_above_the_lowest_ev": 0.032}
{"conformer": "4", "shape": "C1-C2-C5-N6 -63°; C2-C5-N6-H22 43°; C2-C5-C7-S8 177°; C5-C7-S8-C9 -91°", "energy_above_the_lowest_ev": 0.043}
{"conformer": "5", "shape": "C1-C2-C5-N6 -174°; C2-C5-N6-H22 -69°; C2-C5-C7-S8 -156°; C5-C7-S8-C9 -175°; hydrogen bond N6-H···O10 2.29 Å", "energy_above_the_lowest_ev": 0.066}

## CC(=O)/C(=C/[C@H]1CCc2nn[nH]c2C1)C1COOC1

{"conformer": "1", "shape": "C1-C2-C4-C5 1°; C4-C5-C6-C7 84°; C2-C4-C15-C16 63°", "energy_above_the_lowest_ev": 0.000}
{"conformer": "2", "shape": "C1-C2-C4-C5 -3°; C4-C5-C6-C7 137°; C2-C4-C15-C16 56°", "energy_above_the_lowest_ev": 0.009}
{"conformer": "3", "shape": "C1-C2-C4-C5 -145°; C4-C5-C6-C7 113°; C2-C4-C15-C16 52°", "energy_above_the_lowest_ev": 0.083}
{"conformer": "4", "shape": "C1-C2-C4-C5 -1°; C4-C5-C6-C7 -65°; C2-C4-C15-C16 -54°", "energy_above_the_lowest_ev": 0.129}
{"conformer": "5", "shape": "C1-C2-C4-C5 -56°; C4-C5-C6-C7 114°; C2-C4-C15-C16 -87°", "energy_above_the_lowest_ev": 0.135}

## O=[N+]([O-])c1ccc(CC#CB(O)O)cc1

{"conformer": "1", "shape": "O1-N2-C4-C5 0°; C6-C7-C8-C9 -94°; C10-B11-O12-H20 0°; C10-B11-O13-H21 -180°", "energy_above_the_lowest_ev": 0.000}
{"conformer": "2", "shape": "O1-N2-C4-C5 -179°; C6-C7-C8-C9 -88°; C10-B11-O12-H20 0°; C10-B11-O13-H21 180°", "energy_above_the_lowest_ev": 0.004}
{"conformer": "3", "shape": "O1-N2-C4-C5 180°; C6-C7-C8-C9 108°; C10-B11-O12-H20 0°; C10-B11-O13-H21 0°", "energy_above_the_lowest_ev": 0.040}

## CC[C@H]1CCC[C@H]([Si](C)(C)C)C1

{"conformer": "1", "shape": "C1-C2-C3-C4 174°; C6-C7-Si8-C9 57°; C2 on C3 axial; Si8 on C7 equatorial", "energy_above_the_lowest_ev": 0.000}
{"conformer": "2", "shape": "C1-C2-C3-C4 62°; C6-C7-Si8-C9 -63°; C2 on C3 axial; Si8 on C7 equatorial", "energy_above_the_lowest_ev": 0.006}
{"conformer": "3", "shape": "C1-C2-C3-C4 172°; C6-C7-Si8-C9 -72°; C2 on C3 equatorial; Si8 on C7 axial", "energy_above_the_lowest_ev": 0.037}
{"conformer": "4", "shape": "C1-C2-C3-C4 62°; C6-C7-Si8-C9 -177°; C2 on C3 equatorial; Si8 on C7 axial", "energy_above_the_lowest_ev": 0.039}
{"conformer": "5", "shape": "C1-C2-C3-C4 -63°; C6-C7-Si8-C9 58°; C2 on C3 equatorial; Si8 on C7 axial", "energy_above_the_lowest_ev": 0.083}